Computed isomers (gas phase, 298.15 K)

C9H18N2O2 (±1 kJ/mol)

isomer	relative enthalpy (kJ/mol)
N[C@H]1C[C@H](C=O)CC[C@]1(N)CCO	0
N[C@H]1C[C@@H](C=O)CC[C@@]1(N)CCO	2
N[C@H]1C[C@@H](C=O)CC[C@]1(N)CCO	2
N[C@H]1C[C@H](C=O)CC[C@@]1(N)CCO	8

C4H8O3 (±1.4 kJ/mol)

isomer	relative enthalpy (kJ/mol)
COC(=O)CCO	0
O=C[C@H](O)CCO	57

C13H22N4O (±1.2 kJ/mol)

isomer	relative enthalpy (kJ/mol)
CC(C)N1CCC[C@H]([C@@H](O)c2cncnn2)CC1	0
CC(C)N1CCC[C@H]([C@H](O)c2cncnn2)CC1	1

C5H5ClF2 (±0.8 kJ/mol)

isomer	relative enthalpy (kJ/mol)
FC(F)/C=C/C=C\Cl	0
FC(F)/C=C/C=C/Cl	2
FC(F)/C=C\C=C/Cl	9
FC(F)/C=C\C=C\Cl	10

C3H9BClNO2 (±1.5 kJ/mol)

isomer	relative enthalpy (kJ/mol)
NC[C@H](Cl)CB(O)O	0
NCC[C@H](Cl)B(O)O	1

C9H19N (±0.8 kJ/mol)

isomer	relative enthalpy (kJ/mol)
CC(C)[N@]1C[C@H]1C(C)(C)C	0
CC(C)[N@]1C[C@@H]1C(C)(C)C	38